## Enthalpies of isomers, calculated (gas phase, 298.15 K)

### C6H14N2 (±0.8 kJ/mol)

isomer,relative enthalpy (kJ/mol)
CC(C)C/N=C/CN,0
CC(C)C/N=C\CN,17

### C11H10N4O4S2 (±4 kJ/mol)

isomer,relative enthalpy (kJ/mol)
O=C(O)c1cc2c(c(NS(=O)(=O)c3cnsn3)c1)NCC2,0
O=C[C@@H](C(=O)CO)C(=O)c1nnnn1C#C[C@@H]1CSCS1,449

### C10H17N3O (±1 kJ/mol)

isomer,relative enthalpy (kJ/mol)
CN(C)[C@@H]1CC[C@@H](C#N)C[C@@H]1C(N)=O,0
CN(C)[C@@H]1CC[C@H](C#N)C[C@H]1C(N)=O,0
CN(C)[C@@H]1CC[C@@H](C#N)C[C@H]1C(N)=O,4
CN(C)[C@@H]1CC[C@H](C#N)C[C@@H]1C(N)=O,22

### C16H21N3O3S2 (±1.4 kJ/mol)

isomer,relative enthalpy (kJ/mol)
CSc1nccnc1C(=O)CC(=O)CCN1CC[C@@H]2COCS[C@@H]21,0
CSc1nccnc1C(=O)CC(=O)CCN1CC[C@@H]2COCS[C@H]21,18

### C10H17NS (±2 kJ/mol)

isomer,relative enthalpy (kJ/mol)
C1CC[C@@]23NCC[C@@H]2SC[C@H]3C1,0
C1CN[C@@]23CCSC[C@@H]2C[C@H]3C1,95
C1CC[C@@H]2S[C@@H]3CC[C@@H]3[C@H]2NC1,112

### C11H10F3NS (±3 kJ/mol)

isomer,relative enthalpy (kJ/mol)
CSC[C@@H](C#N)c1ccc(C(F)(F)F)cc1,0
CS/C=C/C=N\c1ccc(C(F)(F)F)cc1,60
CS/N=C/C=C/c1ccc(C(F)(F)F)cc1,69

### C4H6F2OS (±1.5 kJ/mol)

isomer,relative enthalpy (kJ/mol)
O=C[C@@H](S)CC(F)F,0
O=C[C@@H](CS)C(F)F,13
FCCC(=S)OCF,50
FCCOC(=S)CF,74

### C10H8F3NO3 (±3 kJ/mol)

isomer,relative enthalpy (kJ/mol)
Nc1ccc(C(=O)CC(=O)OC(F)(F)F)cc1,0
O=[N+]([O-])/C=C(\O)Cc1ccc(C(F)(F)F)cc1,305
C/C(=C/c1ccc([N+](=O)[O-])cc1)OC(F)(F)F,338